Computed bond strengths (gas phase, 298.15 K, some bonds left out, from a machine-learned potential, ±0.02 eV)

CC(=O)OC1CC1C=CC#N

bond	radicals formed	bond dissociation enthalpy (eV)
C-H	CC(=O)OC1C[C]1C=CC#N + [H]	4.051
C-C	[CH3] + N#CC=CC1CC1O[C]=O	4.136
C-O	CC([O])=O + N#CC=CC1[CH]C1	4.161
C-H	[CH2]C(=O)OC1CC1C=CC#N + [H]	4.286
C-H	CC(=O)O[C]1CC1C=CC#N + [H]	4.627
C-H	CC(=O)OC1CC1C=[C]C#N + [H]	4.691
C-H	CC(=O)OC1CC1[C]=CC#N + [H]	4.765
C-H	CC(=O)OC1[CH]C1C=CC#N + [H]	4.808
C-C	CC(=O)OC1[CH]C1 + [CH]=CC#N	4.995
C-C	[CH]=CC1CC1OC(C)=O + [C]#N	5.845

C#Cc1c(C=C)ncc(C#CC2COC3NNCC3C2)c1CCO

bond	radicals formed	bond dissociation enthalpy (eV)
N-H	C#Cc1c(C=C)ncc(C#CC2COC3N[N]CC3C2)c1CCO + [H]	3.247
C-C	C#Cc1c(C=C)ncc(C#CC2COC3NNCC3C2)c1[CH2] + [CH2]O	3.276
N-H	C#Cc1c(C=C)ncc(C#CC2COC3[N]NCC3C2)c1CCO + [H]	3.336
C-H	C#Cc1c(C=C)ncc(C#C[C]2COC3NNCC3C2)c1CCO + [H]	3.601
C-H	C#Cc1c(C=C)ncc(C#CC2COC3NNCC3C2)c1[CH]CO + [H]	3.853
C-H	C#Cc1c(C=C)ncc(C#CC2COC3NNC[C]3C2)c1CCO + [H]	3.925
C-H	C#Cc1c(C=C)ncc(C#CC2COC3NN[CH]C3C2)c1CCO + [H]	3.993
C-O	C#Cc1c(C=C)ncc(C#CC2COC3NNCC3C2)c1C[CH2] + [OH]	4.017
C-H	C#Cc1c(C=C)ncc(C#CC2[CH]C3CNNC3OC2)c1CCO + [H]	4.028
C-H	C#Cc1c(C=C)ncc(C#CC2COC3NNCC3C2)c1C[CH]O + [H]	4.058
C-H	C#Cc1c(C=C)ncc(C#CC2CO[C]3NNCC3C2)c1CCO + [H]	4.100
C-H	C#Cc1c(C=C)ncc(C#CC2[CH]OC3NNCC3C2)c1CCO + [H]	4.202
O-H	C#Cc1c(C=C)ncc(C#CC2COC3NNCC3C2)c1CC[O] + [H]	4.434
C-H	C#Cc1c([C]=C)ncc(C#CC2COC3NNCC3C2)c1CCO + [H]	4.466
C-H	C#Cc1c(C=C)n[c]c(C#CC2COC3NNCC3C2)c1CCO + [H]	4.686
C-C	C#Cc1[c]c(C#CC2COC3NNCC3C2)cnc1C=C + [CH2]CO	4.694
C-H	[CH]=Cc1ncc(C#CC2COC3NNCC3C2)c(CCO)c1C#C + [H]	4.814
C-C	C#Cc1[c]ncc(C#CC2COC3NNCC3C2)c1CCO + [CH]=C	4.834
C-C	[C]#Cc1cnc(C=C)c(C#C)c1CCO + [CH]1COC2NNCC2C1	5.215
C-H	[C]#Cc1c(C=C)ncc(C#CC2COC3NNCC3C2)c1CCO + [H]	5.563
C-C	[C]#C + C=Cc1[c]c(CCO)c(C#CC2COC3NNCC3C2)cn1	5.988
C-C	C#Cc1c(CCO)[c]cnc1C=C + [C]#CC1COC2NNCC2C1	6.070

O=P(O)(O)OCB(O)O

bond	radicals formed	bond dissociation enthalpy (eV)
C-O	[O]P(=O)(O)O + [CH2]B(O)O	3.796
C-H	O=P(O)(O)O[CH]B(O)O + [H]	4.029
C-B	[CH2]OP(=O)(O)O + O[B]O	4.469
O-P	O=[P](O)O + [O]CB(O)O	4.755
O-H	[O]B(O)COP(=O)(O)O + [H]	4.893
O-H	[O]P(=O)(O)OCB(O)O + [H]	4.933
O-P	O=[P](O)OCB(O)O + [OH]	5.317
B-O	O=P(O)(O)OC[B]O + [OH]	6.313

C[N+]([O-])=CC(=O)O

bond	radicals formed	bond dissociation enthalpy (eV)
C-H	[CH2][N+]([O-])=CC(=O)O + [H]	4.136
C-C	[CH]=[N+](C)[O-] + O=[C]O	4.813
C-O	C[N+]([O-])=C[C]=O + [OH]	4.899
O-H	C[N+]([O-])=CC([O])=O + [H]	4.942
C-H	C[N+]([O-])=[C]C(=O)O + [H]	5.102

NCC(=O)NCc1cccs1

bond	radicals formed	bond dissociation enthalpy (eV)
C-H	NCC(=O)N[CH]c1cccs1 + [H]	3.445
C-N	[NH]C(=O)CN + [CH2]c1cccs1	3.564
C-C	[CH2]N + O=[C]NCc1cccs1	3.592
C-N	[NH2] + [CH2]C(=O)NCc1cccs1	3.654
C-H	N[CH]C(=O)NCc1cccs1 + [H]	3.776
C-N	NC[C]=O + [NH]Cc1cccs1	4.270
N-H	[NH]CC(=O)NCc1cccs1 + [H]	4.328
C-C	[CH2]NC(=O)CN + [c]1cccs1	4.354
N-H	NCC(=O)[N]Cc1cccs1 + [H]	4.725
C-H	NCC(=O)NCc1c[c]cs1 + [H]	4.994
C-H	NCC(=O)NCc1[c]ccs1 + [H]	4.994
C-H	NCC(=O)NCc1cc[c]s1 + [H]	5.095

C#CCCCC(C)(C)C

bond	radicals formed	bond dissociation enthalpy (eV)
C-C	C#C[CH2] + [CH2]CC(C)(C)C	3.381
C-C	C#CCC[CH2] + C[C](C)C	3.728
C-C	C#CCCC[C](C)C + [CH3]	3.758
C-H	C#C[CH]CCC(C)(C)C + [H]	3.867
C-C	C#CC[CH2] + [CH2]C(C)(C)C	3.897
C-H	C#CC[CH]CC(C)(C)C + [H]	4.309
C-H	C#CCC[CH]C(C)(C)C + [H]	4.318
C-H	C#CCCCC([CH2])(C)C + [H]	4.418
C-C	[C]#C + [CH2]CCC(C)(C)C	5.437
C-H	[C]#CCCCC(C)(C)C + [H]	5.772